Electron affinities of radicals (calculated, isolated molecules, 298.15 K, ±0.5 kcal/mol)

| radical | anion | electron affinity (kcal/mol) |
| --- | --- | --- |
| C=CC1=CC([N+](=O)[O-])=N[N]1 | C=Cc1cc([N+](=O)[O-])n[n-]1 | 88.1 |
| [CH2]C(=O)Nc1cc(-c2ccccc2)[nH]n1 | [CH2-]C(=O)Nc1cc(-c2ccccc2)[nH]n1 | 42.3 |
| CC(=O)[N]c1cc(-c2ccccc2)[nH]n1 | CC(=O)[N-]c1cc(-c2ccccc2)[nH]n1 | 61.6 |
| CC(=O)NC1=N[N]C(c2ccccc2)=C1 | CC(=O)Nc1cc(-c2ccccc2)[n-]n1 | 68.2 |
| [CH2]C(=O)Nc1cc(C#N)n[nH]1 | [CH2-]C(=O)Nc1cc(C#N)n[nH]1 | 62.6 |
| CC(=O)[N]c1cc(C#N)n[nH]1 | CC(=O)[N-]c1cc(C#N)n[nH]1 | 81.0 |
| CC(=O)NC1=CC(C#N)=N[N]1 | CC(=O)Nc1cc(C#N)n[n-]1 | 82.9 |
| [CH2]C(=O)Nc1cc(C(=O)O)n[nH]1 | [CH2-]C(=O)Nc1cc(C(=O)O)n[nH]1 | 62.4 |
| CC(=O)[N]c1cc(C(=O)O)n[nH]1 | CC(=O)[N-]c1cc(C(=O)O)n[nH]1 | 80.8 |
| CC(=O)Nc1cc(C([O])=O)n[nH]1 | CC(=O)Nc1cc(C(=O)[O-])n[nH]1 | 79.6 |
| CC(=O)NC1=CC(C(=O)O)=N[N]1 | CC(=O)Nc1cc(C(=O)O)n[n-]1 | 86.8 |
| [CH2]C(=O)Nc1cc(C(N)=O)[nH]n1 | [CH2-]C(=O)Nc1cc(C(N)=O)[nH]n1 | 46.0 |
| CC(=O)[N]c1cc(C(N)=O)[nH]n1 | CC(=O)[N-]c1cc(C(N)=O)[nH]n1 | 66.6 |
| CC(=O)Nc1cc(C([NH])=O)[nH]n1 | CC(=O)Nc1cc(C([NH-])=O)[nH]n1 | 81.3 |
| CC(=O)NC1=N[N]C(C(N)=O)=C1 | CC(=O)Nc1cc(C(N)=O)[n-]n1 | 77.8 |
| [CH2]C(=O)Nc1cc(C(N)=O)n[nH]1 | [CH2-]C(=O)Nc1cc(C(N)=O)n[nH]1 | 57.4 |
| CC(=O)[N]c1cc(C(N)=O)n[nH]1 | CC(=O)[N-]c1cc(C(N)=O)n[nH]1 | 73.9 |
| CC(=O)Nc1cc(C([NH])=O)n[nH]1 | CC(=O)Nc1cc(C([NH-])=O)n[nH]1 | 65.5 |
| CC(=O)NC1=CC(C(N)=O)=N[N]1 | CC(=O)Nc1cc(C(N)=O)n[n-]1 | 77.2 |